Calculated reaction enthalpies from bond strengths (gas phase, 298.15 K, bond dissociation enthalpies in kJ/mol, ±3 kJ/mol)

C=CC(Cc1ccccc1)OC=CCC(C)=O + F (hydrogen fluoride) -> FCc1ccccc1 (fluoromethylbenzene) + C=CCOC=CCC(C)=O
Broken: C-C in C=CC(Cc1ccccc1)OC=CCC(C)=O 262.8, F-H in F (hydrogen fluoride) 570.3
Formed: C-F in FCc1ccccc1 (fluoromethylbenzene) 414.0, C-H in C=CCOC=CCC(C)=O 340.9
ΔH = 833.1 - 754.9 = 78.2 kJ/mol

C=CC(OC)OC=CC(C)=O + F (hydrogen fluoride) -> C=CC(OC)OC=CF + CC=O (acetaldehyde)
Broken: C-C in C=CC(OC)OC=CC(C)=O 421.6, F-H in F (hydrogen fluoride) 570.3
Formed: C-F in C=CC(OC)OC=CF 514.3, C-H in CC=O (acetaldehyde) 372.9
ΔH = 991.9 - 887.2 = 104.7 kJ/mol